## Bonds broken and formed, calculated (isolated molecules, 298.15 K, bond dissociation enthalpies in kcal/mol, machine-learned potential, ±0.6 kcal/mol)

O=C(O)Cc1cc(CCl)no1 + chloromethane (CCl) -> methane (C) + O=C(O)Cc1cc(C(Cl)Cl)no1
Broken: H-C in O=C(O)Cc1cc(CCl)no1 89.4, C-Cl in chloromethane (CCl) 83.6
Formed: H-C in methane (C) 104.7, C-Cl in O=C(O)Cc1cc(C(Cl)Cl)no1 68.5
ΔH = 173.0 - 173.2 = -0.2 kcal/mol